Distorted molecules: computed positions (Å) and forces (eV/Å, ±0.009); atoms in the order of the SMILES, hydrogens last

C=C(C)/C(=C\c1ccco1)C1CC1

Energy above the relaxed shape: 2.949 eV

27
positions, forces
C 2.057 0.100 0.631 3.154 -0.455 1.959
C 0.835 0.555 0.624 -1.075 -0.594 -0.030
C 0.146 1.036 1.851 2.400 2.676 0.442
C 0.055 0.475 -0.640 1.259 -0.025 3.280
C -0.865 -0.439 -0.802 -1.973 -2.267 -2.301
C -1.157 -1.659 -0.100 -1.663 -0.373 -0.759
C -2.112 -2.663 -0.351 1.252 1.705 -0.203
C -2.064 -3.563 0.721 -0.305 -1.248 -0.232
C -1.076 -3.076 1.493 0.052 -0.781 2.375
O -0.560 -1.923 1.054 0.582 -0.281 0.782
C 0.234 1.560 -1.491 -1.310 4.508 -5.199
C 0.698 3.037 -1.072 0.821 -6.260 -5.191
C 1.561 2.144 -2.062 -1.250 -4.551 15.593
H 2.510 -0.349 -0.242 0.045 0.070 -0.007
H 2.712 0.134 1.595 -1.268 -0.093 -1.834
H -0.289 2.051 1.647 0.220 -0.848 0.424
H -0.590 0.391 2.182 -1.610 -1.285 0.444
H 0.929 1.120 2.684 -1.154 0.064 -1.057
H -1.444 -0.457 -1.747 0.316 0.436 0.492
H -2.701 -2.722 -1.213 -0.753 0.025 -0.976
H -2.625 -4.514 0.858 0.611 1.160 -0.073
H -0.788 -3.378 2.483 0.349 -0.029 -0.068
H -0.623 1.607 -2.276 1.542 0.003 1.220
H 0.262 3.740 -1.620 -2.006 3.167 -1.147
H 1.003 2.999 -0.157 1.791 0.908 5.262
H 1.664 2.360 -2.909 1.047 3.167 -12.335
H 2.431 1.595 -1.565 -1.074 1.200 -0.861

Bond to hydrogen, length, relaxed length, force on H away from its neighbour:
C1–H14 1.081 1.081 -0.005
C1–H15 1.166 1.082 -2.231
C3–H16 1.123 1.091 -0.929
C3–H17 1.033 1.090 2.092
C3–H18 1.146 1.089 -1.552
C5–H19 1.108 1.084 -0.592
C7–H20 1.046 1.076 1.227
C8–H21 1.113 1.075 -1.309
C9–H22 1.074 1.074 0.039
C11–H23 1.163 1.082 -1.959
C12–H24 0.992 1.080 3.759
C12–H25 0.965 1.080 5.518
C13–H26 0.880 1.078 12.770
C13–H27 1.143 1.080 -1.769

CP(C)[C@H]1O[C@@H]1c1ccc([N+](=O)[O-])cc1

Energy above the relaxed shape: 8.222 eV

27
positions, forces
C 0.583 3.339 1.497 -0.127 3.818 -0.513
P 1.993 2.600 0.400 -3.015 1.949 -0.195
C 3.322 2.474 1.548 -3.780 -8.074 1.041
C 1.374 0.915 0.341 -1.400 -0.831 -0.673
O 0.737 0.216 1.463 1.258 0.243 -1.719
C -0.075 0.597 0.276 -3.688 -0.082 3.897
C -0.802 -0.662 -0.288 1.046 0.300 -2.576
C -1.890 -0.587 -1.235 2.735 9.644 7.174
C -2.488 -1.664 -1.519 -4.039 -3.122 -6.719
C -1.644 -2.730 -1.793 -3.601 0.693 2.655
N -2.421 -3.800 -2.338 5.002 -3.250 1.744
O -3.353 -3.758 -3.042 -2.656 1.038 -1.634
O -1.826 -4.844 -2.002 -0.997 -1.373 -0.569
C -0.604 -2.944 -0.823 -10.042 3.352 -8.759
C -0.260 -1.995 -0.180 7.668 11.958 7.494
H 0.175 2.776 2.310 0.595 -0.832 0.720
H 1.125 4.337 1.957 -1.472 -2.359 -0.958
H -0.460 3.739 1.040 2.784 -0.769 0.124
H 3.917 1.693 1.101 0.871 0.001 -0.622
H 3.873 3.212 1.802 3.320 5.189 1.629
H 2.969 1.788 2.438 0.498 1.921 -0.950
H 1.847 0.364 -0.473 0.604 -0.782 0.704
H -0.889 1.332 0.830 2.023 -1.312 -2.374
H -2.464 0.430 -1.142 1.076 -1.802 -0.747
H -3.456 -1.437 -2.127 1.430 -1.487 1.193
H -0.327 -3.758 -0.853 5.899 -13.914 -0.032
H 0.825 -2.014 0.204 -1.994 -0.119 0.661

Bond to hydrogen, length, relaxed length, force on H away from its neighbour:
C1–H16 1.070 1.089 0.758
C1–H17 1.225 1.089 -2.932
C1–H18 1.207 1.088 -2.708
C3–H19 1.079 1.088 0.737
C3–H20 0.955 1.089 6.356
C3–H21 1.178 1.090 -1.986
C4–H22 1.091 1.087 0.132
C6–H23 1.229 1.085 -3.195
C8–H24 1.172 1.081 -2.151
C9–H25 1.165 1.078 -2.100
C14–H26 0.860 1.078 15.065
C15–H27 1.151 1.081 -1.657